A relaxed molecule, calculated positions (Å). Atoms in the order of the SMILES, hydrogens last

atom x y z
C1 -0.314 2.609 -1.972
C2 0.889 2.660 -1.407
C3 1.260 1.984 -0.115
N4 0.149 1.372 0.579
C5 -0.634 2.240 1.438
C6 -0.243 0.085 0.383
O7 -1.227 -0.390 0.937
C8 0.597 -0.759 -0.562
C9 0.013 -2.154 -0.653
C10 0.140 -2.884 0.672
C11 -0.993 -3.790 1.058
O12 1.126 -2.742 1.364
H13 -0.514 3.112 -2.906
H14 -1.128 2.064 -1.511
H15 1.688 3.214 -1.886
H16 1.706 2.719 0.559
H17 2.036 1.243 -0.302
H18 -0.042 2.554 2.298
H19 -0.950 3.126 0.886
H20 -1.504 1.692 1.780
H21 0.639 -0.281 -1.541
H22 1.615 -0.823 -0.178
H23 -1.031 -2.123 -0.961
H24 0.564 -2.739 -1.394
H25 -0.731 -4.368 1.938
H26 -1.862 -3.165 1.264
H27 -1.250 -4.452 0.231

Bonds of each atom but hydrogen, with their lengths:
C1: C2 1.330, H13 1.080, H14 1.083
C2: C1 1.330, C3 1.505, H15 1.084
C3: C2 1.505, N4 1.446, H16 1.092, H17 1.089
N4: C3 1.446, C5 1.451, C6 1.360
C5: N4 1.451, H18 1.090, H19 1.091, H20 1.084
C6: N4 1.360, O7 1.225, C8 1.520
O7: C6 1.225
C8: C6 1.520, C9 1.515, H21 1.090, H22 1.090
C9: C8 1.515, C10 1.518, H23 1.089, H24 1.093
C10: C9 1.518, C11 1.501, O12 1.213
C11: C10 1.501, H25 1.085, H26 1.090, H27 1.090
O12: C10 1.213

Double bonds: C1=C2, C6=O7, C10=O12

SMILES: C=CCN(C)C(=O)CCC(C)=O